# Geometry and vibrations of CN(CF)[C@@H](CCc1cnsn1)[C@@]1([N+](=O)[O-])CSC[C@H]2CCC[C@@H]21, C15H23FN4O2S2 (computed, gas phase, Å, at the energy minimum)

Vibrational wavenumbers, cm⁻¹: 14, 19, 24, 48, 58, 76, 85, 94, 110, 123, 130, 156, 170, 181, 205, 226, 229, 233, 241, 266, 301, 331, 340, 350, 362, 365, 396, 404, 461, 518, 531, 540, 558, 574, 608, 630, 642, 670, 696, 716, 752, 753, 769, 785, 819, 826, 851, 855, 864, 866, 877, 894, 903, 914, 936, 942, 990, 999, 1013, 1018, 1039, 1051, 1067, 1075, 1090, 1096, 1103, 1121, 1130, 1150, 1157, 1167, 1184, 1196, 1228, 1231, 1250, 1259, 1264, 1276, 1297, 1301, 1303, 1315, 1322, 1331, 1336, 1345, 1348, 1350, 1367, 1372, 1384, 1392, 1400, 1402, 1412, 1423, 1427, 1458, 1470, 1475, 1492, 1494, 1497, 1504, 1513, 1514, 1524, 1526, 1534, 1594, 3019, 3025, 3028, 3030, 3039, 3055, 3056, 3058, 3063, 3074, 3075, 3086, 3099, 3101, 3102, 3108, 3113, 3126, 3139, 3142, 3146, 3168, 3217
Zero-point energy: 1016 kJ/mol
Entropy at 298.15 K (vibrations below 60 cm^-1 counted as 60): 670.7 J/(mol K)
Rotational constants (GHz): 0.364, 0.116, 0.106

47
CN(CF)[C@@H](CCc1cnsn1)[C@@]1([N+](=O)[O-])CSC[C@H]2CCC[C@@H]21 C15H23FN4O2S2
C 1.497 0.289 -2.317
N 1.203 -0.438 -1.087
C 2.165 -1.403 -0.758
F 3.425 -0.851 -0.413
C 0.592 0.288 0.032
C 0.948 1.775 0.063
C 2.413 2.020 0.422
C 2.789 3.455 0.230
C 3.357 4.322 1.201
N 3.602 5.545 0.764
S 3.131 5.583 -0.790
N 2.608 4.051 -0.942
C -0.952 0.022 0.052
N -1.456 0.769 1.279
O -2.003 1.846 1.124
O -1.229 0.259 2.369
C -1.644 0.578 -1.194
S -3.441 0.386 -1.259
C -3.552 -1.389 -0.937
C -2.789 -1.741 0.322
C -2.822 -3.201 0.759
C -1.726 -3.233 1.823
C -0.597 -2.364 1.239
C -1.283 -1.472 0.170
H 2.313 1.008 -2.214
H 0.620 0.821 -2.671
H 1.777 -0.439 -3.077
H 2.363 -2.043 -1.616
H 1.855 -1.982 0.105
H 0.970 -0.163 0.952
H 0.738 2.240 -0.900
H 0.324 2.292 0.792
H 2.596 1.734 1.459
H 3.065 1.398 -0.191
H 3.590 4.055 2.222
H -1.468 1.646 -1.298
H -1.207 0.063 -2.048
H -3.171 -1.956 -1.790
H -4.616 -1.599 -0.837
H -3.184 -1.137 1.146
H -3.798 -3.510 1.132
H -2.560 -3.846 -0.084
H -2.105 -2.776 2.738
H -1.391 -4.239 2.068
H 0.144 -3.002 0.757
H -0.097 -1.793 2.015
H -0.995 -1.866 -0.809